## Conformers (computed, gas phase, atoms numbered as in the SMILES, hydrogens last, ±0.4 kJ/mol)

### CN[C@]1(Oc2ccc3ncnnc3c2O)CCCC[C@@]1(Cl)CCO

conformer: shape | ΔE (kJ/mol)
1: C1-N2-C3-O4 150°; N2-C3-O4-C5 -86°; C3-O4-C5-C6 -125°; C13-C14-O15-H32 177°; C19-C20-C22-C23 -179°; N2 on C3 equatorial; O4 on C3 axial; Cl21 on C20 axial; C22 on C20 equatorial; hydrogen bond O15-H···N2 1.69 Å | 0.0
2: C1-N2-C3-O4 132°; N2-C3-O4-C5 -10°; C3-O4-C5-C6 123°; C13-C14-O15-H32 0°; C19-C20-C22-C23 -49°; N2 on C3 equatorial; O4 on C3 axial; Cl21 on C20 axial; C22 on C20 equatorial; hydrogen bond O15-H···N12 2.08 Å | 0.7
3: C1-N2-C3-O4 -39°; N2-C3-O4-C5 -86°; C3-O4-C5-C6 -137°; C13-C14-O15-H32 0°; C19-C20-C22-C23 -47°; N2 on C3 equatorial; O4 on C3 axial; Cl21 on C20 axial; C22 on C20 equatorial; hydrogen bond O15-H···N12 2.04 Å | 4.2
4: C1-N2-C3-O4 151°; N2-C3-O4-C5 -84°; C3-O4-C5-C6 -130°; C13-C14-O15-H32 179°; C19-C20-C22-C23 172°; hydrogen bond N2-H···O24 2.01 Å; hydrogen bond O15-H···N2 1.65 Å | 12.0
5: C1-N2-C3-O4 73°; N2-C3-O4-C5 -87°; C3-O4-C5-C6 19°; C13-C14-O15-H32 4°; C19-C20-C22-C23 -177°; N2 on C3 axial; O4 on C3 equatorial; Cl21 on C20 equatorial; C22 on C20 axial; hydrogen bond O15-H···N12 2.09 Å | 17.3

### N#C[C@@H]1CC[C@H](Cc2ccccc2)CC1

1: C5-C6-C7-C8 174°; C6-C7-C8-C9 104°; C2 on C3 axial; C7 on C6 equatorial | 0.0
2: C5-C6-C7-C8 -63°; C6-C7-C8-C9 -90°; C2 on C3 axial; C7 on C6 equatorial | 4.6
3: C5-C6-C7-C8 62°; C6-C7-C8-C9 -106°; C2 on C3 equatorial; C7 on C6 axial | 6.8
4: C5-C6-C7-C8 -65°; C6-C7-C8-C9 -1°; C2 on C3 axial; C7 on C6 equatorial | 19.8
5: C5-C6-C7-C8 -58°; C6-C7-C8-C9 91°; C2 on C3 equatorial; C7 on C6 axial | 20.7

### C=C(CC#N)CO/C=C\c1ccc(F)cc1

1: C1-C2-C3-C4 -130°; C1-C2-C6-O7 -136°; C2-C6-O7-C8 68°; C6-O7-C8-C9 -146°; C8-C9-C10-C11 -9° | 0.0
2: C1-C2-C3-C4 0°; C1-C2-C6-O7 -124°; C2-C6-O7-C8 -176°; C6-O7-C8-C9 176°; C8-C9-C10-C11 -171° | 4.6
3: C1-C2-C3-C4 -126°; C1-C2-C6-O7 -126°; C2-C6-O7-C8 -158°; C6-O7-C8-C9 -170°; C8-C9-C10-C11 -174° | 5.3
4: C1-C2-C3-C4 -121°; C1-C2-C6-O7 -124°; C2-C6-O7-C8 -166°; C6-O7-C8-C9 -167°; C8-C9-C10-C11 -1° | 5.3

### CC(C)(C)CN(c1ccccc1)[C@H]1CCCN1

1: C1-C2-C5-N6 -61°; C2-C5-N6-C7 88°; C5-N6-C7-C8 -157°; C5-N6-C13-C14 -57° | 0.0
2: C1-C2-C5-N6 61°; C2-C5-N6-C7 107°; C5-N6-C7-C8 160°; C5-N6-C13-C14 137° | 4.9
3: C1-C2-C5-N6 58°; C2-C5-N6-C7 -91°; C5-N6-C7-C8 175°; C5-N6-C13-C14 -110° | 6.0
4: C1-C2-C5-N6 -64°; C2-C5-N6-C7 -101°; C5-N6-C7-C8 8°; C5-N6-C13-C14 113° | 8.3
5: C1-C2-C5-N6 67°; C2-C5-N6-C7 -76°; C5-N6-C7-C8 -42°; C5-N6-C13-C14 30° | 8.4

### CC[Si](C)(C)[C@H]1C[C@](CO)([C@H](CCn2cnnn2)NC)CS1

1: C1-C2-Si3-C4 60°; C2-Si3-C6-C7 -175°; C7-C8-C9-O10 -70°; C8-C9-O10-H39 176°; C7-C8-C11-C12 -176°; hydrogen bond N19-H···O10 2.16 Å | 0.0
2: C1-C2-Si3-C4 66°; C2-Si3-C6-C7 -176°; C7-C8-C9-O10 -179°; C8-C9-O10-H39 -175°; C7-C8-C11-C12 80° | 3.8
3: C1-C2-Si3-C4 61°; C2-Si3-C6-C7 74°; C7-C8-C9-O10 172°; C8-C9-O10-H39 -161°; C7-C8-C11-C12 -65° | 5.2
4: C1-C2-Si3-C4 -59°; C2-Si3-C6-C7 -174°; C7-C8-C9-O10 -64°; C8-C9-O10-H39 174°; C7-C8-C11-C12 -50° | 6.7
5: C1-C2-Si3-C4 -61°; C2-Si3-C6-C7 63°; C7-C8-C9-O10 -60°; C8-C9-O10-H39 168°; C7-C8-C11-C12 -56° | 9.7

### CC[Si](C)(C)[C@H]1C[C@](CO)([C@@H](CCn2cnnn2)NC)CS1

1: C1-C2-Si3-C4 -177°; C2-Si3-C6-C7 171°; C7-C8-C9-O10 175°; C8-C9-O10-H39 40°; C7-C8-C11-C12 60°; hydrogen bond O10-H···N19 1.93 Å | 0.0
2: C1-C2-Si3-C4 67°; C2-Si3-C6-C7 -173°; C7-C8-C9-O10 -53°; C8-C9-O10-H39 -45°; C7-C8-C11-C12 -66°; hydrogen bond O10-H···N19 1.90 Å | 0.6
3: C1-C2-Si3-C4 175°; C2-Si3-C6-C7 61°; C7-C8-C9-O10 -53°; C8-C9-O10-H39 -46°; C7-C8-C11-C12 -65°; hydrogen bond O10-H···N19 1.90 Å | 1.3
4: C1-C2-Si3-C4 57°; C2-Si3-C6-C7 -42°; C7-C8-C9-O10 -50°; C8-C9-O10-H39 -55°; C7-C8-C11-C12 -51°; hydrogen bond O10-H···N19 1.92 Å | 2.9
5: C1-C2-Si3-C4 -152°; C2-Si3-C6-C7 -48°; C7-C8-C9-O10 173°; C8-C9-O10-H39 55°; C7-C8-C11-C12 47°; hydrogen bond O10-H···N19 1.98 Å | 6.1